Computed conformers (isolated molecules, atoms numbered as in the SMILES, hydrogens last, machine-learned potential, ±0.1 kcal/mol)

CCN(O)C(=O)O

conformer	shape	ΔE (kcal/mol)
1	C1-C2-N3-O4 68°; C2-N3-O4-H13 -154°; C2-N3-C5-O6 152°; N3-C5-O7-H14 -175°; hydrogen bond O4-H···O6 1.97 Å	0.00
2	C1-C2-N3-O4 66°; C2-N3-O4-H13 153°; C2-N3-C5-O6 -152°; N3-C5-O7-H14 176°; hydrogen bond O4-H···O6 1.95 Å	0.28
3	C1-C2-N3-O4 -62°; C2-N3-O4-H13 -122°; C2-N3-C5-O6 23°; N3-C5-O7-H14 -176°	1.24
4	C1-C2-N3-O4 -62°; C2-N3-O4-H13 -104°; C2-N3-C5-O6 35°; N3-C5-O7-H14 10°; hydrogen bond O7-H···O4 1.92 Å	1.45
5	C1-C2-N3-O4 -69°; C2-N3-O4-H13 104°; C2-N3-C5-O6 -35°; N3-C5-O7-H14 -10°; hydrogen bond O7-H···O4 1.91 Å	1.72

14
CCN(O)C(=O)O conformer 1, 0.00 kcal/mol
C -1.0646 -0.9639 0.9278
C -1.0537 0.3367 0.1439
N 0.0458 0.4233 -0.7997
O -0.1008 -0.4986 -1.8500
C 1.3377 0.6031 -0.4410
O 2.2761 0.2082 -1.1066
O 1.4645 1.3084 0.6990
H -1.9376 -1.0008 1.5771
H -0.1736 -1.0442 1.5488
H -1.0996 -1.8146 0.2516
H -1.9638 0.4512 -0.4411
H -0.9643 1.1980 0.7997
H 0.8217 -0.6442 -2.1222
H 2.4122 1.4373 0.8125

14
CCN(O)C(=O)O conformer 2, 0.28 kcal/mol
C 1.0820 0.4032 1.6497
C 0.1232 -0.4033 0.7969
N 0.0438 0.1408 -0.5460
O 1.2660 0.0064 -1.2257
C -1.0226 0.0139 -1.3689
O -0.9269 0.0131 -2.5819
O -2.1919 -0.0546 -0.7064
H 1.1338 -0.0222 2.6503
H 0.7471 1.4357 1.7252
H 2.0794 0.3930 1.2177
H -0.8843 -0.3717 1.2004
H 0.4438 -1.4459 0.7334
H 0.9758 -0.0308 -2.1541
H -2.8693 -0.0775 -1.3907

14
CCN(O)C(=O)O conformer 3, 1.24 kcal/mol
C 0.5438 1.4262 -0.8973
C 0.7257 -0.0809 -0.8762
N 0.2094 -0.7000 0.3362
O 0.8840 -0.2439 1.4826
C -1.1527 -0.8267 0.4665
O -1.9166 -0.8405 -0.4698
O -1.5270 -1.0250 1.7427
H 1.0403 1.8842 -0.0447
H -0.5144 1.6805 -0.8698
H 0.9712 1.8406 -1.8088
H 1.7775 -0.3526 -0.9372
H 0.1987 -0.5517 -1.7013
H 1.2395 -1.0448 1.8775
H -2.4793 -1.1654 1.6996

14
CCN(O)C(=O)O conformer 4, 1.45 kcal/mol
C 1.4645 0.1961 0.7923
C 0.2428 -0.7035 0.8216
N -0.8204 -0.2712 -0.0842
O -1.3080 1.0180 0.2738
C -0.5384 -0.3669 -1.4557
O 0.1333 -1.2557 -1.8991
O -1.1259 0.5607 -2.2154
H 2.2035 -0.1577 1.5093
H 1.9194 0.1854 -0.1967
H 1.1999 1.2193 1.0504
H -0.1956 -0.7490 1.8166
H 0.4920 -1.7148 0.5132
H -2.1507 0.8242 0.6947
H -1.5164 1.2151 -1.6207

CC(=O)[C@H]1SCC[C@H]2C[C@H](CNc3cnoc3O)CC[C@H]21

conformer	shape	ΔE (kcal/mol)
1	C1-C2-C4-S5 -13°; C9-C10-C11-N12 63°; C10-C11-N12-C13 66°; C11-N12-C13-C14 57°; O16-C17-O18-H38 178°; C2 on C4 equatorial; C9 on C8 equatorial; C20 on C21 axial; C7 on C8 axial; C11 on C10 equatorial; C4 on C21 equatorial	0.00
2	C1-C2-C4-S5 -12°; C9-C10-C11-N12 88°; C10-C11-N12-C13 -68°; C11-N12-C13-C14 -64°; O16-C17-O18-H38 -178°; C2 on C4 equatorial; C9 on C8 equatorial; C20 on C21 axial; C7 on C8 axial; C11 on C10 equatorial; C4 on C21 equatorial	1.73
3	C1-C2-C4-S5 174°; C9-C10-C11-N12 -62°; C10-C11-N12-C13 92°; C11-N12-C13-C14 54°; O16-C17-O18-H38 179°; C2 on C4 equatorial; C9 on C8 equatorial; C20 on C21 axial; C7 on C8 axial; C11 on C10 equatorial; C4 on C21 equatorial	2.23
4	C1-C2-C4-S5 176°; C9-C10-C11-N12 -64°; C10-C11-N12-C13 -106°; C11-N12-C13-C14 62°; O16-C17-O18-H38 -180°; C2 on C4 equatorial; C9 on C8 equatorial; C20 on C21 axial; C7 on C8 axial; C11 on C10 equatorial; C4 on C21 equatorial	3.97
5	C1-C2-C4-S5 -15°; C9-C10-C11-N12 143°; C10-C11-N12-C13 64°; C11-N12-C13-C14 77°; O16-C17-O18-H38 4°; C2 on C4 equatorial; C9 on C8 equatorial; C20 on C21 axial; C7 on C8 axial; C11 on C10 equatorial; C4 on C21 equatorial	4.61

CC(=O)[C@H]1SCC[C@H]2C[C@@H](CNc3cnoc3O)CC[C@@H]21

conformer	shape	ΔE (kcal/mol)
1	C1-C2-C4-S5 81°; C9-C10-C11-N12 -67°; C10-C11-N12-C13 -72°; C11-N12-C13-C14 -64°; O16-C17-O18-H38 -178°	0.00
2	C1-C2-C4-S5 81°; C9-C10-C11-N12 -174°; C10-C11-N12-C13 -176°; C11-N12-C13-C14 -62°; O16-C17-O18-H38 -179°	0.60

CC(=O)[C@H]1SCC[C@@H]2C[C@H](CNc3cnoc3O)CC[C@H]21

conformer	shape	ΔE (kcal/mol)
1	C1-C2-C4-S5 84°; C9-C10-C11-N12 178°; C10-C11-N12-C13 -62°; C11-N12-C13-C14 71°; O16-C17-O18-H38 177°; C2 on C4 axial; C9 on C8 equatorial; C20 on C21 equatorial; C7 on C8 equatorial; C11 on C10 equatorial; C4 on C21 equatorial	0.00
2	C1-C2-C4-S5 85°; C9-C10-C11-N12 173°; C10-C11-N12-C13 178°; C11-N12-C13-C14 179°; O16-C17-O18-H38 1°; C2 on C4 axial; C9 on C8 equatorial; C20 on C21 equatorial; C7 on C8 equatorial; C11 on C10 equatorial; C4 on C21 equatorial	2.73
3	C1-C2-C4-S5 -50°; C9-C10-C11-N12 -63°; C10-C11-N12-C13 169°; C11-N12-C13-C14 63°; O16-C17-O18-H38 179°; C2 on C4 axial; C9 on C8 equatorial; C20 on C21 equatorial; C7 on C8 equatorial; C11 on C10 equatorial; C4 on C21 equatorial	4.77
4	C1-C2-C4-S5 -52°; C9-C10-C11-N12 64°; C10-C11-N12-C13 -85°; C11-N12-C13-C14 -66°; O16-C17-O18-H38 -8°; C2 on C4 axial; C9 on C8 equatorial; C20 on C21 equatorial; C7 on C8 equatorial; C11 on C10 equatorial; C4 on C21 equatorial	6.26

COCNC(=O)NCS

conformer	shape	ΔE (kcal/mol)
1	C1-O2-C3-N4 -65°; O2-C3-N4-C5 -69°; C3-N4-C5-O6 -168°; N4-C5-N7-C8 171°; C5-N7-C8-S9 -73°; hydrogen bond N7-H···O2 2.16 Å	0.00
2	C1-O2-C3-N4 70°; O2-C3-N4-C5 -95°; C3-N4-C5-O6 -9°; N4-C5-N7-C8 168°; C5-N7-C8-S9 -74°	0.78
3	C1-O2-C3-N4 -175°; O2-C3-N4-C5 85°; C3-N4-C5-O6 19°; N4-C5-N7-C8 173°; C5-N7-C8-S9 -74°	2.80
4	C1-O2-C3-N4 -67°; O2-C3-N4-C5 -74°; C3-N4-C5-O6 -163°; N4-C5-N7-C8 174°; C5-N7-C8-S9 178°; hydrogen bond N7-H···O2 2.21 Å	3.54
5	C1-O2-C3-N4 177°; O2-C3-N4-C5 -70°; C3-N4-C5-O6 -172°; N4-C5-N7-C8 176°; C5-N7-C8-S9 -173°; hydrogen bond N7-H···O2 2.22 Å	4.89

19
COCNC(=O)NCS conformer 1, 0.00 kcal/mol
C -1.9180 0.3290 -1.7312
O -1.9019 -0.0636 -0.3695
C -1.4865 0.9701 0.4932
N -0.1230 1.3657 0.2899
C 0.9627 0.5838 0.6048
O 2.0985 1.0244 0.6291
N 0.6517 -0.7233 0.8962
C 1.7482 -1.6410 1.0468
S 2.5910 -2.1011 -0.5025
H -2.2732 -0.5241 -2.2996
H -0.9209 0.6058 -2.0747
H -2.5980 1.1724 -1.8780
H -2.1085 1.8575 0.3562
H -1.6326 0.5693 1.4947
H 0.1016 2.3233 0.0928
H -0.1828 -1.0791 0.4519
H 1.3768 -2.5696 1.4699
H 2.4777 -1.2056 1.7198
H 3.1371 -0.8941 -0.6899

19
COCNC(=O)NCS conformer 2, 0.78 kcal/mol
C 0.7855 1.3166 -2.2948
O -0.0198 2.2747 -1.6299
C -0.9858 1.6971 -0.7937
N -0.4386 1.0726 0.3830
C -0.1719 -0.2732 0.4137
O -0.5202 -1.0503 -0.4564
N 0.5393 -0.6795 1.5276
C 0.6334 -2.0967 1.7631
S -0.8890 -2.8862 2.3765
H 0.1688 0.6028 -2.8440
H 1.4178 1.8671 -2.9842
H 1.4132 0.7648 -1.5929
H -1.5599 0.9328 -1.3177
H -1.6315 2.5157 -0.4894
H 0.0917 1.6650 0.9986
H 0.4089 -0.1167 2.3526
H 1.3881 -2.2805 2.5223
H 0.9293 -2.5788 0.8388
H -1.5591 -2.7472 1.2268

19
COCNC(=O)NCS conformer 3, 2.80 kcal/mol
C -2.9906 -0.3234 -1.4064
O -1.8491 -0.6909 -0.6633
C -1.6684 0.1689 0.4423
N -0.4508 -0.1530 1.1035
C 0.7292 0.3898 0.6451
O 0.7748 1.3759 -0.0644
N 1.8646 -0.2302 1.1242
C 3.1251 0.1792 0.5639
S 3.4550 -0.4138 -1.1269
H -2.8961 0.6953 -1.7926
H -3.0699 -1.0163 -2.2379
H -3.8990 -0.3868 -0.7991
H -2.5020 0.0515 1.1407
H -1.6061 1.2071 0.1129
H -0.4099 -1.0418 1.5699
H 1.7821 -1.2104 1.3374
H 3.9301 -0.2135 1.1785
H 3.1658 1.2620 0.5685
H 2.5154 0.3503 -1.6962

19
COCNC(=O)NCS conformer 4, 3.54 kcal/mol
C 2.0284 1.0327 1.3718
O 0.8509 0.2802 1.6011
C 0.9388 -1.0332 1.0983
N 1.0115 -1.0844 -0.3336
C -0.0668 -0.8415 -1.1595
O -0.0835 -1.1820 -2.3293
N -1.1078 -0.1953 -0.5534
C -2.2211 0.2172 -1.3816
S -3.5142 1.0034 -0.4030
H 2.8832 0.5697 1.8722
H 2.2414 1.1186 0.3057
H 1.8587 2.0195 1.7903
H 1.8261 -1.5350 1.4910
H 0.0422 -1.5295 1.4659
H 1.7455 -1.6076 -0.7745
H -0.9202 0.3329 0.2843
H -2.6722 -0.6574 -1.8431
H -1.9078 0.8864 -2.1805
H -2.9332 2.2053 -0.3220

F[C@H]1CCC[C@H](Cl)C1

conformer	shape	ΔE (kcal/mol)
1	F1 on C2 axial; Cl7 on C6 equatorial	0.00
2	F1 on C2 equatorial; Cl7 on C6 axial	0.51
3	differs in other angles	5.75

18
F[C@H]1CCC[C@H](Cl)C1 conformer 1, 0.00 kcal/mol
F 0.4479 -2.0114 -0.8363
C -0.6259 -1.3084 -0.2744
C -0.2621 -0.9427 1.1492
C 0.8974 0.0468 1.1891
C 0.5892 1.2868 0.3520
C 0.2736 0.8799 -1.0749
Cl -0.1105 2.3308 -2.0589
C -0.8936 -0.0894 -1.1370
H -1.4802 -1.9850 -0.2995
H -1.1459 -0.5005 1.6165
H -0.0212 -1.8517 1.6997
H 1.1044 0.3377 2.2185
H 1.7974 -0.4384 0.8066
H -0.2755 1.8134 0.7642
H 1.4280 1.9816 0.3599
H 1.1502 0.4376 -1.5432
H -1.0813 -0.3966 -2.1647
H -1.7920 0.4093 -0.7668

18
F[C@H]1CCC[C@H](Cl)C1 conformer 2, 0.51 kcal/mol
F 0.3694 0.0469 -2.7090
C 0.2241 0.3887 -1.3651
C -1.1674 0.0180 -0.9049
C -1.3253 0.3071 0.5866
C -0.2656 -0.4267 1.4000
C 1.1424 -0.1140 0.9189
Cl 1.5581 1.5977 1.3192
C 1.2917 -0.3416 -0.5773
H 0.3740 1.4669 -1.2976
H -1.3199 -1.0469 -1.0994
H -1.9028 0.5687 -1.4905
H -2.3184 0.0081 0.9201
H -1.2385 1.3803 0.7657
H -0.3517 -0.1910 2.4599
H -0.4072 -1.5064 1.2909
H 1.8755 -0.7020 1.4640
H 2.2818 -0.0410 -0.9150
H 1.1798 -1.4128 -0.7667

18
F[C@H]1CCC[C@H](Cl)C1 conformer 3, 5.75 kcal/mol
F 1.3587 0.8767 -1.4333
C 0.4603 -0.1994 -1.3592
C 0.9386 -1.1798 -0.2962
C 0.3700 -0.8618 1.0925
C 0.1751 0.6388 1.2559
C -0.8741 1.1552 0.2728
Cl -2.5144 1.0860 1.0198
C -0.9081 0.3540 -1.0311
H 0.4686 -0.6597 -2.3461
H 2.0281 -1.1476 -0.2888
H 0.6498 -2.1868 -0.5996
H 1.0324 -1.2491 1.8648
H -0.5936 -1.3580 1.2278
H 1.1144 1.1512 1.0414
H -0.1197 0.8985 2.2704
H -0.7132 2.2088 0.0694
H -1.5835 -0.4952 -0.9162
H -1.2893 0.9681 -1.8446